# Bonds broken and formed (calculated, gas phase, 298.15 K, bond dissociation enthalpies in kcal/mol, ±0.5 kcal/mol)

CCC(=O)NCF + hydrogen sulfide, S -> FCS + CCC(N)=O
Broken: C-N in CCC(=O)NCF 99.7, S-H in hydrogen sulfide, S 90.9
Formed: C-S in FCS 75.8, N-H in CCC(N)=O 111.5
ΔH = 190.6 - 187.3 = 3.3 kcal/mol

COC(=O)CSC + hydrogen chloride, Cl -> CSCCl + methyl formate, COC=O
Broken: C-C in COC(=O)CSC 84.9, Cl-H in hydrogen chloride, Cl 103.0
Formed: C-Cl in CSCCl 76.0, C-H in methyl formate, COC=O 99.4
ΔH = 187.9 - 175.4 = 12.5 kcal/mol

OCc1ccn[nH]1 + hydrogen peroxide, OO -> water, O + OCc1cc(O)n[nH]1
Broken: H-C in OCc1ccn[nH]1 117.3, O-O in hydrogen peroxide, OO 50.1
Formed: H-O in water, O 118.6, C-O in OCc1cc(O)n[nH]1 117.4
ΔH = 167.4 - 236.0 = -68.6 kcal/mol